**Proton affinities of Cc1ccc(C(N)=O)[nH]1 (computed, gas phase, 298.15 K, from a machine-learned potential, ±0.5 kcal/mol)**

ion formed: atom | proton affinity (kcal/mol)
Cc1ccc(C(N)=[OH+])[nH]1: O | 215.3